Conformers (calculated, isolated molecules, atoms numbered as in the SMILES, hydrogens last, from a machine-learned potential, ±0.1 kcal/mol):

O/N=C\[C@H]1Cc2ncnc(Cc3cc(NO)ncn3)c2N1

conformer: shape | ΔE (kcal/mol)
1: H22-O1-N2-C3 178°; N2-C3-C4-C5 75°; N9-C10-C11-C12 -103°; C10-C11-C12-C13 104°; C13-C14-N15-O16 27°; hydrogen bond N21-H···N19 2.17 Å | 0.00
2: H22-O1-N2-C3 179°; N2-C3-C4-C5 76°; N9-C10-C11-C12 -103°; C10-C11-C12-C13 104°; C13-C14-N15-O16 -169°; hydrogen bond O16-H···N17 1.93 Å; hydrogen bond N21-H···N19 2.17 Å | 1.43
3: H22-O1-N2-C3 179°; N2-C3-C4-C5 81°; N9-C10-C11-C12 103°; C10-C11-C12-C13 -103°; C13-C14-N15-O16 -168°; hydrogen bond O16-H···N17 1.93 Å; hydrogen bond N21-H···N19 2.20 Å | 1.91
4: H22-O1-N2-C3 -172°; N2-C3-C4-C5 -61°; N9-C10-C11-C12 112°; C10-C11-C12-C13 -29°; C13-C14-N15-O16 30°; hydrogen bond O1-H···O16 1.97 Å | 2.10
5: H22-O1-N2-C3 179°; N2-C3-C4-C5 77°; N9-C10-C11-C12 126°; C10-C11-C12-C13 -81°; C13-C14-N15-O16 -27° | 2.58

C=Cc1coc(Cl)n1

conformer: shape; ΔE (kcal/mol)
1: C1-C2-C3-C4 -179°; 0.00
2: C1-C2-C3-C4 2°; 1.87

C#CC[C@H](/C=C/c1ccco1)OC=C

conformer: shape | ΔE (kcal/mol)
1: C2-C3-C4-C5 -66°; C3-C4-C5-C6 115°; C5-C6-C7-C8 180°; C3-C4-O12-C13 -170°; C4-O12-C13-C14 -170° | 0.00
2: C2-C3-C4-C5 -76°; C3-C4-C5-C6 9°; C5-C6-C7-C8 -180°; C3-C4-O12-C13 -79°; C4-O12-C13-C14 0° | 0.14
3: C2-C3-C4-C5 -66°; C3-C4-C5-C6 105°; C5-C6-C7-C8 3°; C3-C4-O12-C13 -163°; C4-O12-C13-C14 -1° | 0.34
4: C2-C3-C4-C5 -67°; C3-C4-C5-C6 -123°; C5-C6-C7-C8 3°; C3-C4-O12-C13 -80°; C4-O12-C13-C14 1° | 0.48
5: C2-C3-C4-C5 60°; C3-C4-C5-C6 -121°; C5-C6-C7-C8 -179°; C3-C4-O12-C13 -78°; C4-O12-C13-C14 -2° | 0.51

C[C@H]1CCc2onnc2[C@H]1NC(=O)Nc1ccnc2c1C[C@H](Cl)S2

1: C9-C10-N11-C12 -142°; C10-N11-C12-O13 -12°; N11-C12-N14-C15 -21°; C12-N14-C15-C16 -114° | 0.00
2: C9-C10-N11-C12 -143°; C10-N11-C12-O13 -3°; N11-C12-N14-C15 180°; C12-N14-C15-C16 132° | 1.32
3: C9-C10-N11-C12 -167°; C10-N11-C12-O13 -10°; N11-C12-N14-C15 -180°; C12-N14-C15-C16 -1° | 1.42
4: C9-C10-N11-C12 -139°; C10-N11-C12-O13 -9°; N11-C12-N14-C15 179°; C12-N14-C15-C16 10° | 1.60
5: C9-C10-N11-C12 -159°; C10-N11-C12-O13 -5°; N11-C12-N14-C15 -16°; C12-N14-C15-C16 -26° | 1.93

C[C@H]1CCc2onnc2[C@@H]1NC(=O)Nc1ccnc2c1C[C@H](Cl)S2

1: C9-C10-N11-C12 137°; C10-N11-C12-O13 10°; N11-C12-N14-C15 -174°; C12-N14-C15-C16 130° | 0.00
2: C9-C10-N11-C12 134°; C10-N11-C12-O13 11°; N11-C12-N14-C15 -179°; C12-N14-C15-C16 -10° | 0.02
3: C9-C10-N11-C12 -53°; C10-N11-C12-O13 -11°; N11-C12-N14-C15 178°; C12-N14-C15-C16 14° | 1.40
4: C9-C10-N11-C12 135°; C10-N11-C12-O13 13°; N11-C12-N14-C15 -177°; C12-N14-C15-C16 2° | 1.89
5: C9-C10-N11-C12 165°; C10-N11-C12-O13 -1°; N11-C12-N14-C15 175°; C12-N14-C15-C16 -128° | 1.97

C[C@H]1CCc2onnc2[C@@H]1NC(=O)Nc1ccnc2c1C[C@@H](Cl)S2

1: C9-C10-N11-C12 135°; C10-N11-C12-O13 7°; N11-C12-N14-C15 13°; C12-N14-C15-C16 117° | 0.00
2: C9-C10-N11-C12 131°; C10-N11-C12-O13 16°; N11-C12-N14-C15 20°; C12-N14-C15-C16 30° | 0.98
3: C9-C10-N11-C12 141°; C10-N11-C12-O13 1°; N11-C12-N14-C15 1°; C12-N14-C15-C16 -116° | 0.98
4: C9-C10-N11-C12 136°; C10-N11-C12-O13 11°; N11-C12-N14-C15 -179°; C12-N14-C15-C16 -9° | 1.32
5: C9-C10-N11-C12 96°; C10-N11-C12-O13 145°; N11-C12-N14-C15 175°; C12-N14-C15-C16 -17°; hydrogen bond N14-H···N8 2.10 Å | 2.47